Calculated positions (bohr) and forces (hartree/bohr, ±0.00018), one bond to hydrogen stretched or pressed. Atoms in the order of the SMILES, hydrogens last

| molecule | bond | relaxed length (bohr) | length (bohr) | force on H, away from its neighbour (hartree/bohr) | energy above the relaxed shape (hartree) |
| --- | --- | --- | --- | --- | --- |
| CS(=O)(=O)[C@@H](Cl)CC1CCC1 | C1–H14 | 2.056 | 1.891 | 0.0734 | 0.0055 |
| CC#C/C=C\C=C/C=O | C4–H13 | 2.044 | 1.799 | 0.1289 | 0.0139 |
| Cc1ccc(/C=C/[C@@H](C=O)[N+](=O)[O-])cc1 | C15–H26 | 2.045 | 1.798 | 0.1299 | 0.0141 |
| CC(C)(C)/C=C\c1cccc([N+](=O)[O-])c1 | C1–H18 | 2.062 | 1.814 | 0.1238 | 0.0135 |
| NC[C@H]1CC[C@@H](N)CC1 | N1–H11 | 1.911 | 1.681 | 0.1545 | 0.0155 |
| C#C[C@@H](Br)CCCC | C7–H16 | 2.065 | 2.272 | -0.0500 | 0.0058 |

## CS(=O)(=O)[C@@H](Cl)CC1CCC1

24
positions, forces
C -0.078 -5.377 5.067 -0.0310 0.0146 -0.0604
S 0.562 -2.150 4.537 -0.0007 0.0007 -0.0019
O 3.247 -1.841 4.319 0.0001 -0.0003 0.0002
O -0.838 -0.683 6.323 -0.0002 0.0000 0.0004
C -0.652 -1.531 1.415 0.0001 0.0002 0.0000
Cl -3.860 -2.497 1.202 -0.0001 0.0000 0.0000
C -0.327 1.256 0.822 -0.0003 0.0004 0.0003
C -0.877 1.835 -1.924 -0.0003 0.0000 0.0002
C -0.203 4.491 -2.928 0.0003 0.0001 -0.0003
C 0.664 3.231 -5.416 -0.0009 0.0003 -0.0002
C 0.893 0.713 -3.960 0.0005 -0.0005 -0.0001
H -2.103 -5.663 5.195 -0.0002 0.0002 -0.0011
H 0.755 -6.487 3.554 -0.0006 0.0003 -0.0010
H 0.766 -5.775 6.712 0.0326 -0.0158 0.0638
H 0.437 -2.714 0.130 0.0000 -0.0001 0.0000
H 1.633 1.751 1.247 0.0000 -0.0001 0.0000
H -1.540 2.349 2.082 0.0002 -0.0003 -0.0003
H -2.838 1.389 -2.374 0.0000 0.0000 0.0001
H 1.397 5.277 -1.894 0.0000 -0.0001 0.0000
H -1.701 5.894 -3.017 0.0000 -0.0001 0.0001
H 2.349 3.969 -6.327 0.0003 0.0000 -0.0001
H -0.867 3.159 -6.790 0.0003 0.0001 0.0004
H 0.308 -1.013 -4.913 0.0000 0.0001 0.0001
H 2.798 0.459 -3.208 -0.0001 0.0001 0.0000

## CC#C/C=C\C=C/C=O

17
positions, forces
C 0.819 1.699 7.014 -0.0001 0.0001 0.0008
C 0.389 0.093 4.819 -0.0003 -0.0012 -0.0018
C 0.035 -1.233 2.989 0.0006 0.0032 0.0017
C -0.383 -2.846 0.881 0.0165 0.1205 -0.0248
C -0.456 -2.061 -1.545 0.0002 0.0029 -0.0008
C -0.116 0.553 -2.268 0.0000 -0.0001 -0.0007
C -0.141 1.498 -4.639 0.0000 -0.0008 0.0004
C -0.515 0.001 -6.936 0.0001 0.0011 -0.0004
O -0.500 0.926 -9.036 -0.0001 -0.0002 0.0004
H 1.221 3.630 6.436 0.0000 0.0002 0.0000
H -0.840 1.720 8.232 0.0003 0.0000 -0.0002
H 2.414 1.009 8.114 -0.0001 0.0000 0.0000
H -0.620 -4.593 1.239 -0.0171 -0.1252 0.0254
H -0.786 -3.468 -2.986 0.0000 -0.0003 0.0001
H 0.191 1.853 -0.716 0.0000 0.0000 0.0000
H 0.139 3.498 -4.947 0.0001 0.0004 -0.0001
H -0.819 -2.042 -6.706 -0.0001 -0.0007 0.0001

## Cc1ccc(/C=C/[C@@H](C=O)[N+](=O)[O-])cc1

26
positions, forces
C -7.362 -0.611 5.034 0.0004 -0.0002 -0.0002
C -5.193 -0.387 3.218 0.0003 0.0005 -0.0029
C -5.616 0.150 0.675 -0.0009 0.0001 0.0002
C -3.618 0.319 -1.016 -0.0005 0.0001 -0.0002
C -1.128 -0.033 -0.216 0.0014 -0.0002 -0.0002
C 0.912 0.175 -2.075 0.0001 0.0001 0.0000
C 3.393 0.117 -1.589 -0.0007 -0.0002 -0.0001
C 5.308 0.400 -3.643 0.0006 0.0004 0.0001
C 6.814 2.833 -3.265 -0.0003 -0.0003 0.0000
O 6.417 4.682 -4.520 0.0001 0.0000 0.0000
N 7.133 -1.778 -3.538 -0.0001 -0.0002 -0.0004
O 8.339 -2.010 -1.580 0.0000 0.0000 0.0000
O 7.302 -3.126 -5.394 -0.0001 0.0002 0.0002
C -0.702 -0.578 2.333 -0.0010 0.0004 -0.0021
C -2.704 -0.749 4.014 -0.0233 0.0260 -0.1204
H -6.710 -0.544 6.982 0.0000 0.0001 0.0004
H -8.722 0.906 4.753 -0.0001 0.0002 0.0000
H -8.359 -2.394 4.763 0.0000 -0.0002 0.0000
H -7.529 0.442 0.011 0.0002 0.0000 -0.0001
H -3.987 0.742 -2.984 0.0001 -0.0001 0.0004
H 0.311 0.410 -4.022 0.0000 -0.0001 0.0001
H 4.134 -0.087 0.305 0.0001 0.0000 0.0001
H 4.473 0.390 -5.514 0.0000 -0.0001 -0.0001
H 8.223 2.784 -1.734 0.0000 0.0001 0.0000
H 1.199 -0.886 3.017 -0.0001 0.0001 0.0001
H -2.378 -1.119 5.743 0.0237 -0.0268 0.1249

## CC(C)(C)/C=C\c1cccc([N+](=O)[O-])c1

30
positions, forces
C 2.586 4.771 -1.463 -0.0312 -0.0887 -0.0707
C 3.255 2.224 -0.258 -0.0010 -0.0016 -0.0014
C 2.477 0.081 -2.028 0.0003 -0.0004 0.0001
C 6.123 2.096 0.117 0.0001 0.0003 -0.0001
C 2.063 2.104 2.336 -0.0006 -0.0002 -0.0003
C -0.068 1.009 3.147 0.0006 0.0003 0.0003
C -1.981 -0.373 1.639 -0.0002 -0.0001 -0.0002
C -3.702 0.930 0.121 0.0001 0.0006 0.0002
C -5.528 -0.350 -1.270 -0.0003 -0.0006 0.0000
C -5.679 -2.968 -1.164 -0.0001 0.0004 -0.0001
C -3.977 -4.233 0.372 0.0001 0.0001 -0.0003
N -4.106 -7.005 0.505 -0.0007 0.0003 -0.0002
O -2.586 -8.085 1.865 0.0005 -0.0004 0.0004
O -5.730 -8.061 -0.753 0.0001 0.0000 0.0000
C -2.150 -2.997 1.782 0.0002 -0.0001 0.0003
H 3.580 4.989 -3.256 -0.0007 -0.0015 -0.0013
H 0.562 4.902 -1.825 -0.0002 -0.0016 -0.0012
H 3.059 6.149 -0.383 0.0326 0.0936 0.0742
H 3.607 0.187 -3.750 0.0000 0.0001 0.0001
H 2.808 -1.758 -1.161 -0.0001 -0.0002 0.0000
H 0.498 0.191 -2.572 0.0000 0.0000 0.0001
H 6.780 3.632 1.326 0.0001 -0.0001 0.0000
H 6.670 0.312 0.990 0.0000 0.0000 0.0001
H 7.088 2.249 -1.697 0.0000 0.0000 0.0000
H 3.145 3.094 3.773 0.0001 0.0001 0.0003
H -0.486 1.156 5.150 0.0000 0.0000 -0.0002
H -3.596 2.970 0.031 0.0000 -0.0002 0.0000
H -6.839 0.691 -2.438 0.0001 0.0000 0.0000
H -7.067 -4.019 -2.221 0.0000 -0.0001 -0.0001
H -0.868 -4.078 2.942 0.0000 0.0000 0.0000

## NC[C@H]1CC[C@@H](N)CC1

25
positions, forces
N -0.908 -6.177 -0.027 -0.1391 0.0070 0.0550
C -2.144 -3.813 -0.760 -0.0024 -0.0009 0.0026
C -0.974 -1.551 0.570 0.0000 -0.0001 0.0001
C 1.795 -1.191 -0.158 -0.0004 0.0003 -0.0005
C 2.935 1.117 1.140 0.0004 -0.0003 0.0005
C 1.449 3.529 0.613 -0.0001 -0.0006 -0.0005
N 1.663 4.165 -2.075 0.0002 0.0002 0.0000
C -1.330 3.150 1.280 -0.0002 0.0008 0.0004
C -2.465 0.846 -0.023 0.0000 -0.0003 -0.0006
H -1.881 -7.668 -0.720 -0.0019 0.0009 0.0023
H 0.630 -6.264 -0.701 0.1427 -0.0070 -0.0590
H -4.128 -3.953 -0.208 0.0004 0.0006 -0.0006
H -2.104 -3.465 -2.806 0.0003 -0.0003 -0.0001
H -1.067 -1.910 2.608 0.0000 0.0000 0.0000
H 2.892 -2.859 0.356 0.0001 -0.0004 -0.0001
H 1.920 -0.958 -2.208 0.0000 -0.0001 0.0003
H 2.961 0.805 3.182 0.0000 0.0001 -0.0001
H 4.900 1.371 0.555 -0.0001 0.0002 -0.0001
H 2.206 5.030 1.825 0.0000 0.0002 0.0002
H 3.494 4.482 -2.530 -0.0001 -0.0001 0.0000
H 0.720 5.788 -2.441 0.0000 0.0000 -0.0001
H -2.397 4.852 0.793 0.0002 -0.0003 -0.0001
H -1.477 2.926 3.329 0.0000 -0.0001 -0.0001
H -2.465 1.148 -2.066 0.0000 0.0000 0.0004
H -4.430 0.609 0.565 0.0001 0.0001 0.0000

## C#C[C@@H](Br)CCCC

19
positions, forces
C 5.426 -3.184 -1.868 0.0001 0.0000 0.0002
C 3.330 -2.725 -2.631 -0.0001 0.0001 0.0000
C 0.789 -2.142 -3.481 -0.0004 0.0003 -0.0005
Br -0.494 -5.003 -5.474 0.0000 0.0001 0.0000
C -1.037 -1.577 -1.330 0.0006 -0.0003 0.0001
C -0.277 0.783 0.131 0.0000 -0.0020 0.0016
C -2.113 1.379 2.263 -0.0011 -0.0336 0.0279
C -1.383 3.767 3.690 0.0002 -0.0021 0.0013
H 7.276 -3.602 -1.216 0.0000 0.0000 0.0000
H 0.832 -0.588 -4.826 0.0001 -0.0003 0.0002
H -2.919 -1.337 -2.133 -0.0002 0.0000 -0.0001
H -1.102 -3.211 -0.074 -0.0001 0.0004 0.0000
H 1.621 0.537 0.904 0.0001 0.0001 -0.0001
H -0.185 2.394 -1.162 -0.0005 0.0003 0.0002
H -4.016 1.584 1.488 0.0000 -0.0016 0.0014
H -2.191 -0.382 3.696 0.0014 0.0386 -0.0317
H -1.347 5.392 2.425 -0.0002 0.0000 -0.0005
H 0.492 3.578 4.520 -0.0001 0.0001 0.0000
H -2.710 4.174 5.208 -0.0001 0.0000 0.0001